Electron affinities of radicals (calculated, isolated molecules, 298.15 K, machine-learned potential, ±0.4 kcal/mol)

radical	anion	electron affinity (kcal/mol)
C=CC[N]CN	C=CC[N-]CN	25.0
C=CCNC[NH]	C=CCNC[NH-]	25.0
C=CC[N]CN(C)C	C=CC[N-]CN(C)C	26.5